## Computed tautomeric equilibria (gas phase, 298.15 K, ±0.7 kcal/mol)

tautomer A	tautomer B	ΔH (A to B) (kcal/mol)	ΔG (A to B) (kcal/mol)
O=C1CC(c2ccc(C(F)(F)F)cc2)C(=O)N1	Oc1cc(-c2ccc(C(F)(F)F)cc2)c(O)[nH]1	30.8	30.0
O=C1CC(c2ccc(C(F)(F)F)cc2)C(=O)N1	O=C1CC(c2ccc(C(F)(F)F)cc2)=C(O)N1	18.1	17.9
O=C1CC(c2ccc(C(F)(F)F)cc2)C(=O)N1	O=C1NC(O)=CC1c1ccc(C(F)(F)F)cc1	22.7	22.3
O=C1CC(c2ccc(C(F)(F)F)cc2)C(=O)N1	O=C1N=C(O)CC1c1ccc(C(F)(F)F)cc1	15.6	15.7
O=C1CC(c2ccc(Cl)cc2)C(=O)N1	O=C1NC(O)=CC1c1ccc(Cl)cc1	22.9	22.6
O=C1CC(c2ccc(Cl)cc2)C(=O)N1	O=C1CC(c2ccc(Cl)cc2)C(O)=N1	15.6	15.7
O=C1CC(c2ccc(Cl)cc2)C(=O)N1	OC1=CC(c2ccc(Cl)cc2)C(O)=N1	32.0	32.0
O=C1CC(c2ccc(Cl)cc2)C(=O)N1	O=C1CC(c2ccc(Cl)cc2)=C(O)N1	18.5	18.2